Enthalpies of isomers of C11H11NO2 (computed, gas phase, 298.15 K, ±1 kJ/mol)

| isomer | enthalpy above the lowest of these (kJ/mol) |
| --- | --- |
| O=C(C[C@@H]1CO1)/N=C\c1ccccc1 | 12 |
| O=C(C[C@@H]1CO1)/N=C/c1ccccc1 | 0 |